Distorted molecules, calculated positions (Å), displacements from the relaxed shape (Å), forces (eV/Å, ±0.009) and work on the way back, half of force times distance (eV). Atoms in the order of the SMILES, hydrogens last

NC[C@H](O)[C@H](O)c1ccc(Cl)cc1

25
positions, displacements, forces, work
N -1.17 1.47 2.72 0.00 0.00 0.00 -0.02 -0.05 0.00 0.00
C -0.36 0.91 1.65 0.00 0.00 0.00 -0.03 0.02 -0.04 0.00
C -0.80 -0.53 1.42 0.00 0.00 0.00 -0.01 0.00 0.05 0.00
O -0.86 -1.21 2.66 0.00 0.00 0.00 0.00 0.01 -0.02 0.00
C 0.17 -1.33 0.55 0.00 0.00 0.00 0.15 0.01 0.04 0.00
O 1.41 -1.47 1.21 0.00 0.00 0.00 0.02 -0.01 0.05 0.00
C 0.38 -0.69 -0.79 0.00 0.00 0.00 -1.53 -0.53 -0.45 0.00
C -0.71 -0.78 -1.73 -0.07 -0.04 0.02 5.81 3.52 -1.44 0.29
C -0.50 -0.10 -2.97 0.00 0.00 0.00 -0.94 -0.95 1.06 0.00
C 0.67 0.59 -3.25 0.00 0.00 0.00 -0.10 -0.14 0.22 0.00
Cl 0.85 1.39 -4.77 0.00 0.00 0.00 -0.02 -0.03 0.02 0.00
C 1.70 0.64 -2.32 0.00 0.00 0.00 0.02 -0.01 0.02 0.00
C 1.55 0.00 -1.09 0.00 0.00 0.00 -0.27 -0.04 -0.20 0.00
H -0.74 2.29 3.12 0.00 0.00 0.00 0.02 0.03 0.02 0.00
H -2.08 1.75 2.37 0.00 0.00 0.00 0.00 0.00 -0.01 0.00
H -0.41 1.46 0.71 0.00 0.00 0.00 0.00 -0.01 0.02 0.00
H 0.68 0.90 1.97 0.00 0.00 0.00 0.02 0.00 0.01 0.00
H -1.78 -0.54 0.94 0.00 0.00 0.00 0.00 0.00 0.00 0.00
H -1.12 -0.53 3.30 0.00 0.00 0.00 0.00 0.00 0.00 0.00
H -0.28 -2.32 0.40 0.00 0.00 0.00 0.00 0.01 0.01 0.00
H 1.19 -1.71 2.11 0.00 0.00 0.00 0.00 -0.01 0.02 0.00
H -1.55 -1.28 -1.53 0.00 0.00 0.00 -3.15 -1.90 0.72 0.00
H -1.29 -0.14 -3.71 0.00 0.00 0.00 0.05 0.08 -0.12 0.00
H 2.61 1.17 -2.56 0.00 0.00 0.00 0.00 0.00 0.00 0.00
H 2.35 0.02 -0.37 0.00 0.00 0.00 -0.03 -0.02 0.02 0.00

Sum of the work: 0.29 eV. Energy above the relaxed shape: 0.29 eV

C#CC[C@](N)(C#N)OC

17
positions, displacements, forces, work
C 3.08 -0.50 0.64 0.02 0.01 -0.02 -1.33 0.80 0.23 0.01
C 2.06 0.16 0.78 0.00 0.00 -0.01 0.75 -0.34 0.00 0.00
C 0.83 0.99 0.93 -0.02 0.02 0.01 1.46 -1.01 -1.52 0.03
C -0.25 0.49 0.00 0.00 0.02 0.02 -1.24 -1.17 -1.96 0.03
N 0.19 0.46 -1.40 -0.04 -0.01 -0.03 3.37 0.25 2.45 0.11
C -1.41 1.41 0.04 -0.01 -0.01 -0.01 1.82 -1.25 0.10 0.00
N -2.29 2.12 0.10 0.02 -0.01 -0.02 -1.87 1.43 0.10 0.03
O -0.68 -0.80 0.47 -0.02 -0.03 -0.04 1.83 1.51 1.54 0.07
C -1.72 -1.40 -0.19 -0.02 0.02 0.01 -0.36 -1.02 -1.59 0.01
H 3.95 -1.10 0.58 0.01 -0.01 0.02 -0.02 0.04 -0.05 0.00
H 0.48 0.91 1.92 0.00 -0.01 -0.02 -0.47 0.08 1.35 0.01
H 1.07 2.01 0.66 -0.01 0.01 -0.01 -0.03 0.23 0.09 0.00
H -0.47 0.20 -2.05 0.01 -0.01 -0.01 -1.79 -0.65 -1.28 0.00
H 1.04 -0.15 -1.47 0.02 0.00 -0.02 -1.21 0.80 0.05 0.01
H -2.59 -0.76 -0.25 -0.01 0.02 0.03 -0.30 0.11 -0.08 0.00
H -1.95 -2.30 0.37 0.00 0.01 0.01 -0.18 -0.07 0.06 0.00
H -1.40 -1.73 -1.21 -0.02 -0.01 -0.01 -0.43 0.27 0.54 0.00

Sum of the work: 0.32 eV. Energy above the relaxed shape: 0.32 eV